Computed geometry (gas phase, Å, at the energy minimum)

40
C15H16N6O3
N 1.05 -0.19 -2.61
C -0.58 2.55 0.60
C -1.75 -1.90 1.36
H -2.55 1.61 -0.94
H -3.29 0.04 1.61
H 2.12 -4.12 -0.50
C -0.79 -0.56 -0.64
C 3.10 -1.15 0.12
H 2.24 2.58 -1.16
C 3.29 -2.64 0.01
C 0.40 2.18 1.49
O 2.01 -3.24 -0.13
C -2.51 -0.37 -2.43
N 0.50 -0.68 -0.34
H 2.49 1.99 1.26
H 0.32 1.93 2.54
C -2.86 1.59 0.11
C -2.04 2.67 0.86
N -3.61 -0.38 -2.78
C 0.08 2.76 -0.65
H -0.74 -3.58 1.80
C 1.42 2.53 -0.47
H 0.07 -2.60 0.63
O 2.66 -0.61 -1.13
H -2.40 3.65 0.53
C -2.67 0.26 0.74
H -2.24 2.60 1.93
H 3.92 -2.86 -0.85
H 2.40 -0.89 0.91
O -2.60 -2.06 2.22
N -0.78 -2.82 1.14
H -3.91 1.85 0.13
N 1.60 2.17 0.84
H 4.07 -0.68 0.30
C 1.35 -0.50 -1.34
C -1.77 -0.69 0.46
N -0.22 -0.14 -2.93
H 3.79 -2.99 0.91
H -0.39 3.06 -1.58
C -1.14 -0.35 -1.98
SMILES: N#Cc1nnc(OCCO)nc1/C(=C\CCc1cc[nH]c1)C(N)=O

29
C8H8N8O4S
H 1.90 2.93 1.74
O -1.15 -3.19 -2.52
C 0.28 -1.05 -2.70
H -0.17 1.74 3.41
N -0.46 1.59 0.36
C -0.98 -0.40 -0.04
N -1.01 0.81 -0.59
H 0.56 -2.33 4.86
C -0.41 -0.41 1.25
C 0.56 1.64 2.60
C 0.25 0.52 -4.07
N 1.44 0.52 -3.57
O -0.55 -0.45 -3.58
H -0.35 2.58 0.22
N -1.48 -1.51 -0.76
N 0.16 -1.36 3.33
H -2.34 -1.35 -1.27
H 1.06 3.59 2.96
N 0.98 2.97 2.17
C -0.08 0.92 1.46
N -0.70 2.14 -5.84
O 0.29 -2.59 3.98
S -0.40 -2.34 -1.68
C -0.22 -1.55 2.12
N 1.46 -0.53 -2.65
O 0.66 -2.77 -0.85
H 1.37 1.01 3.00
C -0.27 1.41 -5.05
H -0.39 -2.55 1.73
SMILES: N#Cc1nnc(S(=O)(=O)Nc2n[nH]c(CN)c2/C=N/O)o1

14
C4H4N4S2
C -0.08 0.38 -2.37
C -0.30 -0.12 3.94
C -0.32 -0.08 2.52
S -1.29 -0.66 -1.39
N 0.32 0.47 0.47
H -0.50 0.32 -3.37
H 1.41 -0.97 -2.69
H 1.68 0.08 -1.44
N 1.28 -0.02 -2.37
S -1.51 -0.92 1.60
C -0.72 -0.29 0.20
H -0.18 1.39 -1.99
N 0.55 0.59 1.81
N -0.32 -0.18 5.10
SMILES: N#Cc1nnc(SCN)s1

22
C7H6BClN4O3
H 1.16 -2.29 0.21
C 0.02 0.17 2.73
H -1.10 1.11 -1.96
H 2.11 2.17 -3.06
N 0.92 -0.76 3.05
C -0.56 0.29 1.46
C -0.16 -0.62 0.50
C -0.67 -0.62 -0.93
Cl -1.72 1.50 1.15
H 2.87 0.18 -1.98
O 1.98 -0.04 -1.70
O 1.21 2.00 -2.80
H -0.23 -1.52 -1.40
B 1.00 0.86 -2.08
N 1.31 -1.63 2.13
C 0.78 -1.56 0.91
N -0.31 0.56 -1.66
O -2.92 -0.17 -1.62
C -2.17 -0.85 -0.97
N -0.64 1.83 4.62
C -0.34 1.08 3.79
H -2.53 -1.70 -0.38
SMILES: N#Cc1nncc([C@@H](C=O)NB(O)O)c1Cl

18
C7H2F5N3O
F -2.00 -1.17 -0.91
N 2.34 1.44 -0.50
C 2.02 -1.84 0.94
C 1.64 -0.56 0.40
O -0.68 -1.03 0.87
C -1.41 1.64 -0.16
N 2.29 -2.87 1.38
C 1.07 1.84 -0.53
F -1.78 1.77 -1.46
C 0.29 -0.18 0.36
F -2.08 -2.65 0.65
N 2.62 0.23 -0.02
C -1.28 -1.86 -0.03
H 0.92 2.84 -0.92
F -1.40 2.88 0.38
C -0.01 1.07 -0.11
F -0.40 -2.59 -0.70
H -2.14 1.03 0.36
SMILES: N#Cc1nncc(C(F)F)c1OC(F)(F)F

18
C7H4N6S
C -2.21 1.02 -3.21
H 0.94 1.95 0.17
H 0.67 -1.92 3.82
H 0.96 -1.83 -0.41
C 1.09 0.88 0.26
C -1.30 0.25 -2.40
N -1.29 -1.06 -2.63
N 0.99 -0.86 2.03
N -2.93 1.64 -3.87
S -0.06 0.44 3.90
C 0.24 0.19 -0.78
C 0.30 -1.19 -0.99
N -0.45 -1.80 -1.90
N 0.19 1.26 2.50
C 0.74 0.43 1.65
N -0.58 0.93 -1.50
C 0.59 -1.00 3.27
H 2.14 0.64 0.07
SMILES: N#Cc1nncc(Cc2ncsn2)n1